Computed effects of one substituent (gas phase, 298.15 K, machine-learned potential, ±0.6 kcal/mol)

Bond dissociation enthalpy

substituent: molecule; product; bond dissociation enthalpy (kcal/mol)
- acetoxy: CC(=O)Oc1cccc(C(=O)NC[N+](=O)[O-])c1; CC(=O)Oc1[c]c(C(=O)NC[N+](=O)[O-])ccc1 + [H]; 110.7
- methylsulfonyl: CS(=O)(=O)c1cccc(C(=O)NC[N+](=O)[O-])c1; CS(=O)(=O)c1[c]c(C(=O)NC[N+](=O)[O-])ccc1 + [H]; 112.8
- cyano: N#Cc1cccc(C(=O)NC[N+](=O)[O-])c1; N#Cc1[c]c(C(=O)NC[N+](=O)[O-])ccc1 + [H]; 113.0
- nitro: O=C(NC[N+](=O)[O-])c1cccc([N+](=O)[O-])c1; O=C(NC[N+](=O)[O-])c1[c]c([N+](=O)[O-])ccc1 + [H]; 113.9
- fluoro: O=C(NC[N+](=O)[O-])c1cccc(F)c1; O=C(NC[N+](=O)[O-])c1[c]c(F)ccc1 + [H]; 113.9

Deprotonation enthalpy

substituent: molecule; product; deprotonation enthalpy (kcal/mol)
- carboxy: CC(C)C(O)C(=O)OCC(=O)O; CC(C)[C-](O)C(=O)OCC(=O)O; 346.3
- acetamido: CC(=O)NCOC(=O)C(O)C(C)C; CC(=O)NCOC(=O)[C-](O)C(C)C; 359.8
- acetyl: CC(=O)COC(=O)C(O)C(C)C; CC(=O)COC(=O)[C-](O)C(C)C; 361.3
- ethyl: CCCOC(=O)C(O)C(C)C; CCCOC(=O)[C-](O)C(C)C; 369.8
- methyl: CCOC(=O)C(O)C(C)C; CCOC(=O)[C-](O)C(C)C; 370.7